**Calculated enthalpies of homolysis of C#Cc1cnccc1N (isolated molecules, 298.15 K, ±0.5 kcal/mol)**

bond,radicals formed,enthalpy of homolysis (kcal/mol)
C-C,[C]#C + Nc1[c]cncc1,142.7
C-N,C#Cc1[c]ccnc1 + [NH2],109.7
C-H,[C]#Cc1cnccc1N + [H],126.4
C-H,C#Cc1[c]nccc1N + [H],108.0
C-H,C#Cc1cn[c]cc1N + [H],107.7
C-H,C#Cc1cnc[c]c1N + [H],113.9
N-H,C#Cc1cnccc1[NH] + [H],96.4